Geometry, computed (gas phase, Å, at the energy minimum):

O=C/C=C/[C@@H]1CCCC[C@@H]1C#C[C@@]1(Br)COCSC1, C15H19BrO2S

38
O=C/C=C/[C@@H]1CCCC[C@@H]1C#C[C@@]1(Br)COCSC1
C 1.6933 -1.3983 1.4054
Br -3.8960 -1.7397 0.3106
C 1.5597 -1.1053 -2.4268
H 2.6720 1.0739 0.6588
H -2.0188 -0.3376 2.1422
H 2.5687 -1.4818 -2.6156
H 1.0041 0.9800 0.1069
H 0.9962 -2.4218 3.7025
H 1.9913 -2.4189 1.6360
H -4.2124 1.0088 -0.5738
H 2.3904 2.1440 -1.5768
O -1.5563 1.4788 1.3931
C 0.9624 -0.7416 2.3149
H -3.3362 0.2475 -1.9150
S -2.1712 2.1640 -1.1327
C -2.0777 2.5389 0.6347
H 0.5213 0.7753 -2.4290
C 2.4351 1.0574 -1.4951
H -3.4274 0.6944 1.7902
O -0.2271 -0.9575 4.3506
C 1.5452 0.4133 -2.5532
C -2.4399 0.3757 1.4388
C 1.1413 -1.5569 -1.0202
H -1.4068 3.3858 0.7462
C 0.5554 -1.4196 3.5474
H 1.8725 0.7023 -3.5526
H 3.0754 -1.2357 -0.1830
C -2.6026 -0.2713 0.0538
C 2.0188 0.6264 -0.0923
H 0.5913 0.2634 2.1589
C 2.0604 -0.8928 0.0462
H 3.4762 0.7681 -1.6702
H 1.2472 -2.6423 -0.9456
H -3.0761 2.8053 0.9956
C -1.3481 -0.8221 -0.4152
C -0.2504 -1.2073 -0.7360
H 0.8976 -1.5612 -3.1631
C -3.2289 0.7083 -0.9362

Rotational constants (GHz): 0.316, 0.215, 0.183

O=CC[C@@H](CCl)O[C@@]1(C(=O)/C=N\O)CC[C@H]1Cl, C10H13Cl2NO4

30
O=CC[C@@H](CCl)O[C@@]1(C(=O)/C=N\O)CC[C@H]1Cl
N 0.9644 2.8803 -0.5913
H 1.0976 -1.7321 1.6438
C 0.3619 -2.6828 -1.1316
H -1.6461 -1.9910 -1.3209
C -1.0322 0.6480 -2.4401
C -0.6227 0.7904 2.1768
H -0.8151 1.6796 -2.1854
C 1.6122 1.8044 -0.3665
H 0.7384 -0.1418 -1.5334
H 0.9554 -0.0510 3.4582
C 0.1794 -1.1737 1.7771
H 0.0849 -3.7492 -1.1306
C -0.3415 -0.2804 -1.4568
C 0.0139 0.1342 0.9264
H -2.1066 0.4854 -2.4354
Cl -1.1824 -2.2947 1.5482
C -0.6584 -1.7423 -1.7097
H -0.3582 1.8217 2.3839
O 2.3595 0.3934 1.3175
H -0.6758 -1.9345 -2.7874
H 2.5124 1.6870 -0.9562
O 1.4426 -2.3291 -0.7202
H -0.6417 -0.7603 3.8128
H -1.7029 0.6921 2.0888
H -0.4970 3.8748 -0.0344
Cl -0.4470 0.3753 -4.1013
O -0.8274 0.1623 -0.1869
C 1.3913 0.7413 0.6787
C -0.0103 -0.3278 3.0434
O -0.1484 3.0204 0.2323

Rotational constants (GHz): 0.479, 0.352, 0.258

O=CC[C@@](CO)(COC(F)(F)F)[C@@]12CCO[C@H](O)[C@H]1COCO2, C13H19F3O7

42
O=CC[C@@](CO)(COC(F)(F)F)[C@@]12CCO[C@H](O)[C@H]1COCO2
C 1.7905 -0.7509 0.7239
H 1.1599 1.8674 1.1504
H -3.0097 -0.2195 -0.1649
O 1.5170 0.7714 -1.1364
C 0.8118 -0.2158 -0.3476
C -0.3603 3.7731 2.0510
O 0.1833 -3.7235 -1.2916
H 1.8365 -2.5012 2.0197
H -0.2020 -0.0745 2.3491
O -3.2989 0.4721 1.5886
O -2.3852 -0.2542 -0.9028
H -1.1424 -1.0031 -2.5827
F -0.1610 4.6730 1.0846
C 0.5373 -1.4215 -1.2653
H -1.1871 -1.1211 1.3486
C 1.6543 0.4910 -2.5130
O 0.2604 -2.6715 0.7823
H 2.2674 -2.8451 0.3481
H 0.2033 -1.8832 -3.3320
H 1.7121 -0.1884 1.6514
C -0.1549 -2.5705 -0.5598
H -2.0968 1.7168 -0.3706
H -1.0921 1.1095 -1.6841
C -2.2171 0.5255 2.1338
H 1.5412 -1.8095 -1.4655
H -1.2353 -2.4350 -0.5257
C -0.3912 0.5897 0.2851
H -2.1370 0.9829 3.1299
H 2.3953 -0.3015 -2.6711
C 1.6062 -2.2557 0.9865
H 2.7957 -0.5838 0.3369
F -1.3135 4.2206 2.8494
H -0.3160 -4.4592 -0.9291
H 2.0006 1.4143 -2.9665
C 0.1919 1.9592 0.6610
O -0.7354 2.5800 1.5782
C -0.0618 -1.0931 -2.6278
C -0.9553 -0.0814 1.5623
H 0.2938 2.5921 -0.2148
C -1.5249 0.8544 -0.7193
F 0.7772 3.7078 2.7548
O 0.4420 0.1622 -3.1051

Rotational constants (GHz): 0.429, 0.180, 0.167

O=CC[C@@]12CC[C@@H]1CCO2, C8H12O2

22
O=CC[C@@]12CC[C@@H]1CCO2
H 1.8778 -1.0805 1.1899
O 0.4334 1.2883 2.5302
H 1.5254 -0.1098 3.4639
H -1.7255 1.4367 -1.1525
C 0.9377 0.1913 2.5777
H -2.1495 -0.6954 0.0320
H 0.3601 -1.7403 -2.6431
H 0.4709 -1.7694 1.9528
C 0.0277 -0.4865 0.2925
C -0.0634 -1.0390 -1.9291
C -1.4357 -0.0292 0.5136
H 0.2284 0.9952 -2.6853
C -1.1384 1.2853 -0.2468
O 0.1574 -1.5656 -0.6252
C 0.3158 0.8236 -0.5040
H 1.0854 1.4773 -0.1036
H -1.7155 0.1046 1.5552
C 0.6113 0.3277 -1.9141
H -1.1371 -0.9441 -2.1236
H -1.2041 2.1713 0.3772
H 1.6848 0.2070 -2.0579
C 0.8533 -0.8487 1.5001

Rotational constants (GHz): 2.423, 1.140, 0.996

O=CC[C@@]12CC[C@H]1CCO2, C8H12O2

22
O=CC[C@@]12CC[C@H]1CCO2
H -0.0025 0.0823 2.3052
C -0.6659 2.2025 -1.2433
H -0.1963 -1.6681 2.4745
H -2.2800 0.0213 1.5622
H 0.6724 -1.3745 -2.0199
H 2.5608 -1.5471 -0.3672
H 2.3869 0.1722 0.0421
C 1.8604 -0.7233 -0.2748
C -1.6660 -0.7529 1.1035
H -1.7218 1.9711 -1.4598
C 0.5436 -1.0158 0.4965
O -1.5223 -0.4548 -0.3229
H 0.9785 1.7542 0.0097
H 1.1987 0.3248 -2.2099
C -0.0496 1.4216 -0.1152
H -0.6104 1.6394 0.7966
C -0.1580 -0.0772 -0.4359
H -2.1890 -1.7038 1.1725
H 0.2568 -2.0018 0.1174
O -0.0638 3.0157 -1.9047
C -0.2439 -0.8368 1.7751
C 0.9116 -0.4490 -1.5018

Rotational constants (GHz): 2.118, 1.135, 0.899

O=CC[C@@H]1C[C@@H](NNB(O)O)N1, C5H12BN3O3

24
O=CC[C@@H]1C[C@@H](NNB(O)O)N1
C 1.0799 -1.2948 2.1733
H 1.6181 -1.4358 -0.4204
H -1.0167 0.9474 0.6198
H 0.4773 1.1720 -1.8809
H -1.7159 4.0100 -2.1261
N 1.0307 -0.6233 -0.2826
H -0.7257 -1.8789 -0.4884
N -0.5182 1.0400 -1.9648
H 0.6010 -2.2313 1.8677
O 3.1581 -1.4675 3.3606
H -0.7154 -0.8569 -2.5068
C 2.5552 -1.5428 2.3181
C -0.7134 -0.0799 0.7992
C 0.7854 -0.2253 1.1277
H 0.6825 -1.0017 3.1446
O -2.8008 1.8481 -1.8870
H 1.2994 0.6997 1.3917
N -0.9660 -0.2700 -1.7200
H 3.0965 -1.7961 1.3862
C -0.4192 -0.8304 -0.5077
O -0.9951 3.3805 -2.1022
B -1.4596 2.0993 -1.9835
H -2.9322 0.8986 -1.8031
H -1.4058 -0.5611 1.4847

Rotational constants (GHz): 2.409, 0.354, 0.343